Heats of reaction (computed, gas phase, 298.15 K, machine-learned potential, ±2 kJ/mol):

reaction	heat of reaction (kJ/mol)	ΔG (kJ/mol)
N#CCC=CC=C=O + C = C=CC=C=O + CCC#N	16	8
N#CCC=CC=C=O + O = NC(=O)CC=CC=C=O	-70	-25
N#CCC=CC=C=O + Br = N#CCC(Br)CC=C=O	-56	-10
N#CCC=CC=C=O + C = C#N + CCC=CC=C=O	39	36
NC(=O)C=CC=C=O + BrBr = NC(=O)C(Br)C(Br)C=C=O	-81	-30
NC(=O)C=CC=C=O + Cl = NC(=O)CC(Cl)C=C=O	-32	12
NC(=O)C=CC=C=O + Cl = NC(=O)C(Cl)CC=C=O	-33	14
NC(=O)C=CC=C=O + C = C=CC=C=O + CC(N)=O	31	20
O=C=CC=CBr + Br = O=C=CCC(Br)Br	-43	1
O=C=CC=CBr + Cl = O=C=CCC(Cl)Br	-36	7
O=C=CC=CBr + Br = O=C=CC(Br)CBr	-56	-12
O=C=CC=CBr + C=C = O=C1C=CC(Br)CC1	-203	-144
O=C=CC=CC(=O)O + Br = O=C=CC(Br)CC(=O)O	-34	7
O=C=CC=CC(=O)O + C=CC=C = O=C=CC1CC=CCC1C(=O)O	-134	-76
O=C=CC=CC(=O)O + [H][H] = O=C=CCCC(=O)O	-92	-60
O=C=CC=CC(=O)O + C = C=CC=C=O + CC(=O)O	32	18
O=C=CC=CC(F)(F)F + BrBr = O=C=CC(Br)C(Br)C(F)(F)F	-77	-27
O=C=CC=CC(F)(F)F + Cl = O=C=CC(Cl)CC(F)(F)F	-44	2
O=C=CC=CC(F)(F)F + Br = O=C=CCC(Br)C(F)(F)F	-43	3
O=C=CC=CC(F)(F)F + Br = O=C=CC(Br)CC(F)(F)F	-53	-7
O=C=CC=CC(F)F + C=CC=C = O=C=CC1CC=CCC1C(F)F	-156	-93
O=C=CC=CC(F)F + Br = O=C=CC(Br)CC(F)F	-58	-12
O=C=CC=CC(F)F + Br = O=C=CCC(Br)C(F)F	-50	-4
O=C=CC=CC(F)F + C=C = O=C1C=CC(C(F)F)CC1	-200	-140
O=C=CC=CC1CC1 + Br = O=C=CCC(Br)C1CC1	-62	-17
O=C=CC=CC1CC1 + C = C=CC=C=O + CC1CC1	20	13
O=C=CC=CC1CC1 + Cl = O=C=CC(Cl)CC1CC1	-48	-3
O=C=CC=CC1CC1 + [H][H] = O=C=CCCC1CC1	-105	-68
O=C=CC=CC=O + C = C=CC=O + CC=C=O	45	36
O=C=CC=CC=O + [H][H] = O=C=CC=CCO	-52	-17
O=C=CC=CC=O + CO = COC(O)C=CC=C=O	-28	24
O=C=CC=CC=O + Cl = O=C=CC(Cl)CC=O	-21	22